Effects of one substituent (computed, gas phase, 298.15 K, machine-learned potential, ±2 kJ/mol):

Bond dissociation enthalpy

| substituent | molecule | product | bond dissociation enthalpy (kJ/mol) |
| --- | --- | --- | --- |
| methoxy | COCNC(=O)C(N)N(C)C | COCN[C]=O + CN(C)[CH]N | 347 |
| acetyl | CC(=O)CNC(=O)C(N)N(C)C | CC(=O)CN[C]=O + CN(C)[CH]N | 349 |
| formyl | CN(C)C(N)C(=O)NCC=O | CN(C)[CH]N + O=[C]NCC=O | 350 |
| benzyl | CN(C)C(N)C(=O)NCCc1ccccc1 | CN(C)[CH]N + O=[C]NCCc1ccccc1 | 351 |
| trifluoromethyl | CN(C)C(N)C(=O)NCC(F)(F)F | CN(C)[CH]N + O=[C]NCC(F)(F)F | 356 |

| substituent | molecule | product | bond dissociation enthalpy (kJ/mol) |
| --- | --- | --- | --- |
| benzyl | ClCc1cccc(Cc2ccccc2)c1 | ClCc1cc[c]c(Cc2ccccc2)c1 + [H] | 472 |
| 4-pyridyl | ClCc1cccc(-c2ccncc2)c1 | ClCc1cc[c]c(-c2ccncc2)c1 + [H] | 473 |
| 2-oxopropyl | CC(=O)Cc1cccc(CCl)c1 | CC(=O)Cc1[c]ccc(CCl)c1 + [H] | 473 |
| propargyl | C#CCc1cccc(CCl)c1 | C#CCc1[c]ccc(CCl)c1 + [H] | 474 |
| propynyl | CC#Cc1cccc(CCl)c1 | CC#Cc1[c]ccc(CCl)c1 + [H] | 477 |

Proton affinity

| substituent | molecule | product | proton affinity (kJ/mol) |
| --- | --- | --- | --- |
| ethyl | CCc1cccc(C(=O)NCN)c1 | CCc1cccc(C(=[OH+])NCN)c1 | 922 |
| carboxy | NCNC(=O)c1cccc(C(=O)O)c1 | NCNC(=[OH+])c1cccc(C(=O)O)c1 | 928 |
| acetyl | CC(=O)c1cccc(C(=O)NCN)c1 | CC(=O)c1cccc(C(=[OH+])NCN)c1 | 932 |
| methoxycarbonyl | COC(=O)c1cccc(C(=O)NCN)c1 | COC(=O)c1cccc(C(=[OH+])NCN)c1 | 934 |
| cyclopropyl | NCNC(=O)c1cccc(C2CC2)c1 | NCNC(=[OH+])c1cccc(C2CC2)c1 | 945 |